Conformers of CC(=O)Nc1cccc(OCN)c1 (computed, gas phase, atoms numbered as in the SMILES, hydrogens last, ±0.1 kcal/mol):

conformer: shape | energy above the lowest (kcal/mol)
- 1: C1-C2-N4-C5 -174°; C2-N4-C5-C6 165°; C8-C9-O10-C11 -175°; C9-O10-C11-N12 72°; O10-C11-N12-H23 54° | 0.00
- 2: C1-C2-N4-C5 -178°; C2-N4-C5-C6 -180°; C8-C9-O10-C11 -180°; C9-O10-C11-N12 -180°; O10-C11-N12-H23 60° | 0.26
- 3: C1-C2-N4-C5 -178°; C2-N4-C5-C6 178°; C8-C9-O10-C11 0°; C9-O10-C11-N12 180°; O10-C11-N12-H23 60° | 1.02
- 4: C1-C2-N4-C5 178°; C2-N4-C5-C6 1°; C8-C9-O10-C11 -8°; C9-O10-C11-N12 -72°; O10-C11-N12-H23 62° | 1.09
- 5: C1-C2-N4-C5 -178°; C2-N4-C5-C6 -2°; C8-C9-O10-C11 -1°; C9-O10-C11-N12 -180°; O10-C11-N12-H23 60° | 1.15